# Conformers (computed, isolated molecules, atoms numbered as in the SMILES, hydrogens last, machine-learned potential, ±0.004 eV)

## C=CC/C(CCC#N)=N/C

conformer,shape,relative energy (eV)
1,C1-C2-C3-C4 114°; C2-C3-C4-C5 -73°; C3-C4-C5-C6 -97°; C4-C5-C6-C7 178°,0.000
2,C1-C2-C3-C4 114°; C2-C3-C4-C5 -71°; C3-C4-C5-C6 -94°; C4-C5-C6-C7 67°,0.017
3,C1-C2-C3-C4 -115°; C2-C3-C4-C5 76°; C3-C4-C5-C6 77°; C4-C5-C6-C7 64°,0.020
4,C1-C2-C3-C4 -120°; C2-C3-C4-C5 55°; C3-C4-C5-C6 63°; C4-C5-C6-C7 60°,0.022
5,C1-C2-C3-C4 -126°; C2-C3-C4-C5 95°; C3-C4-C5-C6 -67°; C4-C5-C6-C7 -62°,0.034

## C=CC/C(CCC#N)=N\C

conformer,shape,relative energy (eV)
1,C1-C2-C3-C4 -8°; C2-C3-C4-C5 -88°; C3-C4-C5-C6 164°; C4-C5-C6-C7 -67°,0.000
2,C1-C2-C3-C4 8°; C2-C3-C4-C5 90°; C3-C4-C5-C6 -175°; C4-C5-C6-C7 179°,0.011
3,C1-C2-C3-C4 -113°; C2-C3-C4-C5 85°; C3-C4-C5-C6 -171°; C4-C5-C6-C7 -179°,0.029
4,C1-C2-C3-C4 121°; C2-C3-C4-C5 90°; C3-C4-C5-C6 -175°; C4-C5-C6-C7 179°,0.041

## C=CC/C(CCC(=O)O)=N\C

conformer,shape,relative energy (eV)
1,C1-C2-C3-C4 -1°; C2-C3-C4-C5 -90°; C3-C4-C5-C6 176°; C4-C5-C6-C7 -66°; C5-C6-C7-O8 -25°,0.000
2,C1-C2-C3-C4 -5°; C2-C3-C4-C5 -92°; C3-C4-C5-C6 -176°; C4-C5-C6-C7 -76°; C5-C6-C7-O8 -109°; hydrogen bond O9-H···N10 1.78 Å,0.010
3,C1-C2-C3-C4 -114°; C2-C3-C4-C5 85°; C3-C4-C5-C6 -164°; C4-C5-C6-C7 -80°; C5-C6-C7-O8 -113°; hydrogen bond O9-H···N10 1.77 Å,0.024
4,C1-C2-C3-C4 -123°; C2-C3-C4-C5 -90°; C3-C4-C5-C6 -175°; C4-C5-C6-C7 -76°; C5-C6-C7-O8 -108°; hydrogen bond O9-H···N10 1.78 Å,0.049
5,C1-C2-C3-C4 -127°; C2-C3-C4-C5 -92°; C3-C4-C5-C6 163°; C4-C5-C6-C7 -67°; C5-C6-C7-O8 -18°,0.049

## C=CC/C(CCN)=N/C

conformer,shape,relative energy (eV)
1,C1-C2-C3-C4 115°; C2-C3-C4-C5 -80°; C3-C4-C5-C6 -78°; C4-C5-C6-N7 -61°; C5-C6-N7-H19 -177°,0.000
2,C1-C2-C3-C4 -122°; C2-C3-C4-C5 104°; C3-C4-C5-C6 -67°; C4-C5-C6-N7 -61°; C5-C6-N7-H19 69°,0.013
3,C1-C2-C3-C4 116°; C2-C3-C4-C5 -73°; C3-C4-C5-C6 -104°; C4-C5-C6-N7 56°; C5-C6-N7-H19 -72°,0.019
4,C1-C2-C3-C4 -117°; C2-C3-C4-C5 76°; C3-C4-C5-C6 87°; C4-C5-C6-N7 -177°; C5-C6-N7-H19 57°,0.030
5,C1-C2-C3-C4 116°; C2-C3-C4-C5 -77°; C3-C4-C5-C6 -77°; C4-C5-C6-N7 -62°; C5-C6-N7-H19 56°,0.030

## C=CC/C(CCO)=N/C

conformer,shape,relative energy (eV)
1,C1-C2-C3-C4 -117°; C2-C3-C4-C5 104°; C3-C4-C5-C6 -58°; C4-C5-C6-O7 -58°; C5-C6-O7-H19 80°,0.000
2,C1-C2-C3-C4 116°; C2-C3-C4-C5 -76°; C3-C4-C5-C6 -96°; C4-C5-C6-O7 177°; C5-C6-O7-H19 179°,0.036
3,C1-C2-C3-C4 114°; C2-C3-C4-C5 -75°; C3-C4-C5-C6 -93°; C4-C5-C6-O7 65°; C5-C6-O7-H19 -175°,0.047
4,C1-C2-C3-C4 18°; C2-C3-C4-C5 95°; C3-C4-C5-C6 -84°; C4-C5-C6-O7 73°; C5-C6-O7-H19 -73°,0.057

## C=CC/C(CCOC)=N/C

conformer,shape,relative energy (eV)
1,C1-C2-C3-C4 -114°; C2-C3-C4-C5 78°; C3-C4-C5-C6 81°; C4-C5-C6-O7 65°; C5-C6-O7-C8 -177°,0.000
2,C1-C2-C3-C4 -114°; C2-C3-C4-C5 74°; C3-C4-C5-C6 93°; C4-C5-C6-O7 -64°; C5-C6-O7-C8 179°,0.006
3,C1-C2-C3-C4 115°; C2-C3-C4-C5 -75°; C3-C4-C5-C6 -88°; C4-C5-C6-O7 177°; C5-C6-O7-C8 180°,0.011